Reaction energies (calculated, gas phase, 298.15 K, ±0.03 eV)

| reaction | reaction enthalpy (eV) |
| --- | --- |
| COC(=O)N1CC1C(N)=O + O → CO + NC(=O)C1CN1C(=O)O | 0.219 |
| COC(=O)N1CC1C(N)=O + ClCl → COC(=O)N1CC1(Cl)C(N)=O + Cl | -1.034 |
| COC(=O)N1CC1C(N)=O + O → COC(=O)N1CC1C(=O)O + N | 0.161 |
| COC(=O)N1CC1C(N)=O + C → COC(=O)N1CC1C + NC=O | 0.353 |